**Bond dissociation enthalpies of O=[N+]([O-])c1cccc(C2CC2)c1 (computed, isolated molecules, 298.15 K, machine-learned potential, ±2 kJ/mol)**

| bond | radicals formed | bond dissociation enthalpy (kJ/mol) |
| --- | --- | --- |
| C-H | O=[N+]([O-])c1[c]ccc(C2CC2)c1 + [H] | 485 |
| C-H | O=[N+]([O-])c1[c]c(C2CC2)ccc1 + [H] | 481 |
| C-C | O=[N+]([O-])c1c[c]ccc1 + [CH]1CC1 | 477 |
| C-H | O=[N+]([O-])c1c[c]cc(C2CC2)c1 + [H] | 474 |
| C-H | O=[N+]([O-])c1cc[c]c(C2CC2)c1 + [H] | 472 |
| C-H | O=[N+]([O-])c1cccc(C2[CH]C2)c1 + [H] | 454 |
| C-H | O=[N+]([O-])c1cccc([C]2CC2)c1 + [H] | 411 |
| C-N | O=[N+][O-] + [c]1cccc(C2CC2)c1 | 310 |